Calculated reaction enthalpies from bond strengths (gas phase, 298.15 K, bond dissociation enthalpies in kJ/mol, machine-learned potential, ±2 kJ/mol)

CC(=O)NN1CCC(N)CC1 + ammonia, N → hydrazine, NN + CC(=O)NN1CCCCC1: ΔH 122.1 kJ/mol
  broken: N-C in CC(=O)NN1CCC(N)CC1 363.4, N-H in ammonia, N 448.6
  formed: N-N in hydrazine, NN 273.5, C-H in CC(=O)NN1CCCCC1 416.4

CC(=O)NN1CCC(OC(C)=O)CC1 + chlorine, ClCl → CC(=O)NN1CCC(Cl)CC1 + CC(=O)OCl: ΔH 57.9 kJ/mol
  broken: C-O in CC(=O)NN1CCC(OC(C)=O)CC1 369.5, Cl-Cl in chlorine, ClCl 242.0
  formed: C-Cl in CC(=O)NN1CCC(Cl)CC1 356.9, O-Cl in CC(=O)OCl 196.7